## Reaction enthalpies from bond strengths, calculated (isolated molecules, 298.15 K, bond dissociation enthalpies in kJ/mol, ±2 kJ/mol)

Cc1ccc(C=COCN)cc1 + Cl → Cc1ccc(C=COCN)c(Cl)c1 + [H][H]; broken C-H in Cc1ccc(C=COCN)cc1 467, Cl-H in Cl 431; formed C-Cl in Cc1ccc(C=COCN)c(Cl)c1 402, H-H in [H][H] 435; ΔH 898 - 837 = 61 kJ/mol